**Reaction enthalpies from bond strengths (calculated, gas phase, 298.15 K, bond dissociation enthalpies in kJ/mol, machine-learned potential, ±3 kJ/mol)**

N=C(Cc1ccncc1)OCC1CC1 + O → Oc1ccncc1 + CC(=N)OCC1CC1; broken C-C in N=C(Cc1ccncc1)OCC1CC1 406.2, O-H in O 496.4; formed C-O in Oc1ccncc1 470.1, C-H in CC(=N)OCC1CC1 403.7; ΔH 902.6 - 873.8 = 28.8 kJ/mol